A relaxed molecule, computed positions (Å). Atoms in no particular order

atom x y z
H1 -0.832 0.571 -3.530
O2 -1.385 0.121 1.731
O3 2.468 -0.779 0.353
C4 -0.442 -0.936 2.017
C5 0.460 0.553 0.094
C6 1.970 0.482 -0.033
H7 -0.487 -1.770 1.333
H8 0.115 1.528 -0.262
H9 2.074 -1.432 -0.232
H10 2.244 0.725 -1.062
O11 -1.741 -1.485 -2.311
O12 -0.077 -0.489 -0.728
P13 -1.353 -0.253 -1.653
C14 0.017 0.354 1.521
H15 2.428 1.218 0.627
H16 -0.346 -1.163 3.068
O17 -0.953 0.919 -2.643
H18 0.448 1.057 2.226
O19 -2.370 0.495 -0.732
H20 -2.242 0.278 0.214

SMILES: O=P(O)(O)O[C@H](CO)[C@@H]1CO1